**Conformers (computed, gas phase, atoms numbered as in the SMILES, hydrogens last, ±0.4 kJ/mol)**

**NN[C@@H]1CC[C@@](/C=N/c2ccnnn2)(NO)C[C@@H](C(F)(F)F)C1**

conformer: shape | relative energy (kJ/mol)
- 1: H24-N1-N2-C3 28°; N1-N2-C3-C4 -160°; C5-C6-C7-N8 88°; C7-N8-C9-C10 -140°; C5-C6-N15-O16 -179° | 0.00
- 2: H24-N1-N2-C3 86°; N1-N2-C3-C4 -163°; C5-C6-C7-N8 122°; C7-N8-C9-C10 -147°; C5-C6-N15-O16 -60°; hydrogen bond O16-H···N8 2.06 Å | 1.74
- 3: H24-N1-N2-C3 86°; N1-N2-C3-C4 -164°; C5-C6-C7-N8 165°; C7-N8-C9-C10 -149°; C5-C6-N15-O16 -68° | 5.09
- 4: H24-N1-N2-C3 -31°; N1-N2-C3-C4 -67°; C5-C6-C7-N8 125°; C7-N8-C9-C10 -147°; C5-C6-N15-O16 -60°; hydrogen bond O16-H···N8 2.07 Å | 6.64
- 5: H24-N1-N2-C3 91°; N1-N2-C3-C4 72°; C5-C6-C7-N8 119°; C7-N8-C9-C10 145°; C5-C6-N15-O16 173° | 11.26

**NN[C@@H]1CC[C@@](/C=N/c2ccnnn2)(NO)C[C@H](C(F)(F)F)C1**

- 1: H24-N1-N2-C3 30°; N1-N2-C3-C4 -166°; C5-C6-C7-N8 150°; C7-N8-C9-C10 145°; C5-C6-N15-O16 -59° | 0.00
- 2: H24-N1-N2-C3 -30°; N1-N2-C3-C4 -74°; C5-C6-C7-N8 -103°; C7-N8-C9-C10 -144°; C5-C6-N15-O16 -61° | 0.61
- 3: H24-N1-N2-C3 30°; N1-N2-C3-C4 -165°; C5-C6-C7-N8 124°; C7-N8-C9-C10 -147°; C5-C6-N15-O16 -58°; hydrogen bond O16-H···N8 2.15 Å | 2.32
- 4: H24-N1-N2-C3 86°; N1-N2-C3-C4 -174°; C5-C6-C7-N8 148°; C7-N8-C9-C10 -148°; C5-C6-N15-O16 -58° | 2.43
- 5: H24-N1-N2-C3 95°; N1-N2-C3-C4 69°; C5-C6-C7-N8 69°; C7-N8-C9-C10 -144°; C5-C6-N15-O16 -170° | 2.57